Bond strengths of CP(C)C1CCCCS1, calculated (gas phase, 298.15 K, from a machine-learned potential, ±0.02 eV):

bond: radicals formed | bond dissociation enthalpy (eV)
C-P: C[P]C + [CH]1CCCCS1 | 2.862
C-P: [CH3] (methyl radical) + C[P]C1CCCCS1 | 3.205
C-H: CP(C)[C]1CCCCS1 + [H] (hydrogen atom) | 3.858
C-H: CP(C)C1CCC[CH]S1 + [H] (hydrogen atom) | 4.049
C-H: CP(C)C1[CH]CCCS1 + [H] (hydrogen atom) | 4.211
C-H: [CH2]P(C)C1CCCCS1 + [H] (hydrogen atom) | 4.217
C-H: CP(C)C1CC[CH]CS1 + [H] (hydrogen atom) | 4.278
C-H: CP(C)C1C[CH]CCS1 + [H] (hydrogen atom) | 4.290